**Isomers (calculated, gas phase, 298.15 K)**

**C11H13F3N4O2S (±0.9 kcal/mol)**

isomer	relative enthalpy (kcal/mol)
N[C@H]1CC[C@@H](C=O)C[C@]1(CC(=O)c1nnsn1)C(F)(F)F	4.5
O=S(=O)(c1cc(C(F)(F)F)[nH]n1)[C@H]1CN[C@H]2[C@@H]1C[C@H]1N[C@@H]21	32.4
CC(=O)N[C@]1(OC(F)(F)F)SC[C@H](C#N)CCCN1C#N	0.0

**C14H20N4O2S (±0.9 kcal/mol)**

isomer	relative enthalpy (kcal/mol)
CCOc1[nH]c(SC)c(N(C)C)c1C(=O)Nc1ccc[nH]1	10.6
CC(=O)[C@H](Oc1cnnnc1)[C@]12CCCC[C@H]1NCSC2	53.1
O=C(Oc1c[nH]nn1)[C@]12CCC[C@H]3CCS[C@]31CCCN2	11.3
CN[C@H]1C[C@@H]2[C@H]1NC[C@]2(/N=C/c1ccccc1)S(N)(=O)=O	34.1
N#C[C@H]1CS[C@@H]2CC[C@]2(CC[C@H](CCO)c2nnon2)C1	74.5
CO[C@]1(C)C[C@H]2COCS[C@@H]2N[C@H]1/N=C/c1ccnnc1	54.1
O=S(=O)(NC1(CCc2c[nH]cn2)CCCC1)c1cc[nH]c1	3.9
C[C@H](c1cnnnc1)[C@H]1CS[C@H]2COC[C@@H](C(N)=O)C[C@H]12	31.3
C=C[C@H]1c2nc(N)n(CNC=O)c2[C@H](C(=O)CCC)[C@@H]1S	0.0
ONC#Cc1nnc(CC[C@H]2NCO[C@H]3CCCC[C@H]23)s1	92.9
CN[C@]1(S[C@@H]2CNC[C@H]2C(=O)OC)Cc2cncnc2C1	5.6
C[C@H](C#CN1CO[C@@H]2COCCCN[C@@H]2C1)c1cnns1	94.4

**C7H12N2O3 (±0.2 kcal/mol)**

isomer	relative enthalpy (kcal/mol)
CC(=O)N[C@H]1C(=O)OC[C@@H]1CN	0.1
CC(=O)N[C@H]1C(=O)OC[C@H]1CN	0.0